Electron affinities of radicals (calculated, isolated molecules, 298.15 K, ±0.02 eV)

radical: anion; electron affinity (eV)
- C=C([O])CCC: C=C([O-])CCC; 1.844
- [O]B(O)c1nnco1: [O-]B(O)c1nnco1; 3.766
- C=CCC=N[CH]C=O: C=CCC=N[CH-]C=O; 2.004
- [O]CCC#CCCl: [O-]CCC#CCCl; 2.224